Bonds broken and formed (computed, isolated molecules, 298.15 K, bond dissociation enthalpies in kJ/mol, ±2 kJ/mol):

FC=CCS + ammonia, N → NCC=CF + hydrogen sulfide, S: ΔH 23.5 kJ/mol
  broken: C-S in FC=CCS 250.5, N-H in ammonia, N 448.6
  formed: C-N in NCC=CF 295.1, S-H in hydrogen sulfide, S 380.5

CCC1CCCO1 + chlorine, ClCl → CC(Cl)C1CCCO1 + hydrogen chloride, Cl: ΔH -133.5 kJ/mol
  broken: C-H in CCC1CCCO1 417.7, Cl-Cl in chlorine, ClCl 242.0
  formed: C-Cl in CC(Cl)C1CCCO1 362.1, H-Cl in hydrogen chloride, Cl 431.1

NC(NC(=O)c1ccccc1)[N+](=O)[O-] + methane, C → nitromethane, C[N+](=O)[O-] + NCNC(=O)c1ccccc1: ΔH 30.8 kJ/mol
  broken: N-C in NC(NC(=O)c1ccccc1)[N+](=O)[O-] 235.6, C-H in methane, C 438.0
  formed: N-C in nitromethane, C[N+](=O)[O-] 253.2, C-H in NCNC(=O)c1ccccc1 389.6

O=C(Cn1nccn1)c1nnon1 + hydrogen peroxide, OO → OCn1nccn1 + O=C(O)c1nnon1: ΔH -297.9 kJ/mol
  broken: C-C in O=C(Cn1nccn1)c1nnon1 327.6, O-O in hydrogen peroxide, OO 209.5
  formed: C-O in OCn1nccn1 377.5, C-O in O=C(O)c1nnon1 457.5

CP(C)CCCCCl + chloromethane, CCl → CCCCCl + CP(C)CCl: ΔH -6.9 kJ/mol
  broken: C-C in CP(C)CCCCCl 352.2, C-Cl in chloromethane, CCl 349.7
  formed: C-C in CCCCCl 375.7, C-Cl in CP(C)CCl 333.1